Molecules relaxed and distorted, calculated positions (Å). Atoms in the order of the SMILES, hydrogens last

CN(/C=C\c1cccs1)COC(F)(F)F:

Relaxed:
atom x y z
C1 0.10 -1.46 0.30
N2 -1.02 -0.62 0.66
C3 -0.87 0.57 1.35
C4 0.25 1.25 1.67
C5 1.61 1.04 1.16
C6 2.04 1.04 -0.14
C7 3.44 0.86 -0.27
C8 4.06 0.73 0.94
S9 2.94 0.83 2.23
C10 -2.19 -0.76 -0.10
O11 -2.01 -0.11 -1.40
C12 -2.94 -0.39 -2.31
F13 -2.98 -1.69 -2.64
F14 -4.18 -0.08 -1.88
F15 -2.70 0.31 -3.40
H16 0.81 -1.49 1.12
H17 0.62 -1.12 -0.59
H18 -0.28 -2.47 0.13
H19 -1.81 0.96 1.72
H20 0.12 2.07 2.36
H21 1.36 1.19 -0.97
H22 3.96 0.83 -1.21
H23 5.11 0.60 1.14
H24 -2.40 -1.82 -0.29
H25 -3.03 -0.28 0.39

1.51 eV higher:
atom x y z
C1 0.12 -1.42 0.34
N2 -1.01 -0.61 0.67
C3 -0.84 0.61 1.38
C4 0.33 1.25 1.68
C5 1.60 0.94 1.15
C6 2.07 1.12 -0.05
C7 3.42 0.81 -0.25
C8 4.13 0.77 0.94
S9 2.94 0.86 2.30
C10 -2.28 -0.79 -0.07
O11 -1.98 -0.12 -1.41
C12 -2.96 -0.41 -2.26
F13 -2.97 -1.70 -2.69
F14 -4.18 -0.09 -1.86
F15 -2.78 0.33 -3.39
H16 0.74 -1.59 1.18
H17 0.61 -1.11 -0.60
H18 -0.31 -2.49 0.17
H19 -1.79 0.93 1.73
H20 0.19 2.12 2.39
H21 1.35 1.18 -0.95
H22 3.92 0.81 -1.18
H23 5.09 0.59 1.23
H24 -2.40 -1.85 -0.27
H25 -3.08 -0.29 0.36

C[Si](C)(C)C/C(=N/O)C1CCC1:

1.71 eV higher:
atom x y z
C1 -2.33 0.01 2.70
Si2 -0.95 -0.56 1.65
C3 -0.67 -2.29 1.90
C4 0.57 0.44 2.21
C5 -1.25 -0.13 -0.12
C6 -0.21 -0.58 -1.06
N7 -0.38 -1.69 -1.57
O8 0.78 -2.07 -2.32
C9 0.93 0.25 -1.30
C10 0.95 1.80 -1.05
C11 1.74 2.06 -2.20
C12 1.30 0.68 -2.83
H13 -2.58 1.17 2.57
H14 -2.27 -0.11 3.73
H15 -3.28 -0.49 2.34
H16 -1.51 -2.88 1.52
H17 0.13 -2.67 1.26
H18 -0.51 -2.58 2.86
H19 0.77 0.16 3.28
H20 1.56 0.21 1.65
H21 0.49 1.52 2.08
H22 -2.32 -0.66 -0.34
H23 -1.56 0.94 -0.29
H24 0.58 -2.93 -2.69
H25 1.87 -0.12 -0.90
H26 1.27 2.14 -0.05
H27 -0.09 2.28 -1.14
H28 2.83 2.12 -2.18
H29 1.52 2.91 -2.88
H30 2.07 0.16 -3.39
H31 0.47 0.87 -3.42

Relaxed:
atom x y z
C1 -2.39 0.08 2.67
Si2 -0.92 -0.48 1.67
C3 -0.66 -2.32 1.86
C4 0.61 0.43 2.23
C5 -1.30 -0.13 -0.15
C6 -0.21 -0.56 -1.08
N7 -0.33 -1.74 -1.57
O8 0.80 -2.07 -2.36
C9 0.97 0.32 -1.36
C10 0.94 1.83 -1.02
C11 1.75 2.09 -2.31
C12 1.27 0.72 -2.83
H13 -2.56 1.15 2.55
H14 -2.23 -0.11 3.74
H15 -3.30 -0.44 2.37
H16 -1.54 -2.88 1.52
H17 0.19 -2.66 1.28
H18 -0.48 -2.58 2.91
H19 0.81 0.21 3.28
H20 1.49 0.13 1.66
H21 0.49 1.51 2.13
H22 -2.21 -0.69 -0.38
H23 -1.53 0.93 -0.27
H24 0.57 -2.95 -2.66
H25 1.86 -0.14 -0.94
H26 1.36 2.15 -0.07
H27 -0.07 2.24 -1.12
H28 2.82 2.07 -2.10
H29 1.51 2.97 -2.89
H30 1.96 0.09 -3.38
H31 0.34 0.82 -3.40